Calculated conformers (isolated molecules, atoms numbered as in the SMILES, hydrogens last, ±0.1 kcal/mol)

**C=CCCCCCC#N**

conformer	shape	ΔE (kcal/mol)
1	C1-C2-C3-C4 -119°; C2-C3-C4-C5 65°; C3-C4-C5-C6 -180°; C4-C5-C6-C7 180°; C5-C6-C7-C8 63°	0.00
2	C1-C2-C3-C4 118°; C2-C3-C4-C5 177°; C3-C4-C5-C6 -179°; C4-C5-C6-C7 -180°; C5-C6-C7-C8 63°	0.12
3	C1-C2-C3-C4 -120°; C2-C3-C4-C5 65°; C3-C4-C5-C6 179°; C4-C5-C6-C7 180°; C5-C6-C7-C8 179°	0.23
4	C1-C2-C3-C4 121°; C2-C3-C4-C5 -58°; C3-C4-C5-C6 -62°; C4-C5-C6-C7 -176°; C5-C6-C7-C8 -180°	0.31
5	C1-C2-C3-C4 119°; C2-C3-C4-C5 -66°; C3-C4-C5-C6 175°; C4-C5-C6-C7 60°; C5-C6-C7-C8 56°	0.35

**CC(=O)O/N=C\N**

conformer	shape	ΔE (kcal/mol)
1	C1-C2-O4-N5 -1°; C2-O4-N5-C6 -179°; N5-C6-N7-H12 165°	0.00
2	C1-C2-O4-N5 178°; C2-O4-N5-C6 177°; N5-C6-N7-H12 -162°	1.52